**Bond dissociation enthalpies of CC1(C=NO)SC1CN (calculated, isolated molecules, 298.15 K, some bonds left out, from a machine-learned potential, ±2 kJ/mol)**

bond: radicals formed; bond dissociation enthalpy (kJ/mol)
N-O: CC1(C=[N])SC1CN + [OH]; 260.4
C-C: [CH3] + NCC1S[C]1C=NO; 340.1
C-C: CC1(C=NO)[CH]S1 + [CH2]N; 350.9
O-H: CC1(C=N[O])SC1CN + [H]; 356.9
C-C: C[C]1SC1CN + [CH]=NO; 406.4
C-H: CC1(C=NO)S[C]1CN + [H]; 413.7
N-H: CC1(C=NO)SC1C[NH] + [H]; 425.5
C-H: CC1([C]=NO)SC1CN + [H]; 440.8